## Isomers, computed (gas phase, 298.15 K)

### C7H8ClN3S (±0.5 kcal/mol)

isomer: relative enthalpy (kcal/mol)
S=C(NCCl)Nc1ccncc1: 0.0
Nc1ccc(NC(=S)NCl)cc1: 17.3
CSC#Cc1nc(Cl)[nH]c1CN: 40.3

### C5H9BrO (±0.3 kcal/mol)

O[C@@H]1CCC[C@@H]1Br: 0.0
Br[C@@H]1CCCCO1: 3.2
C[C@@H]1CO[C@@H](Br)C1: 4.9
CC/C=C(\O)CBr: 11.2
C=CC[C@@H](O)CBr: 15.4
C=C[C@@H](CO)CBr: 18.9
C=C(C)COCBr: 23.1
COC[C@@H]1C[C@H]1Br: 36.7

### C16H25N3O3S (±0.3 kcal/mol)

CO[C@@]1([N+](=O)[O-])CC[C@@H](SC[C@@H]2Cc3[nH]nc(C(C)C)c3C2)C1: 0.0
CO[C@@]1([N+](=O)[O-])CC[C@H](SC[C@@H]2Cc3[nH]nc(C(C)C)c3C2)C1: 0.3
CO[C@@]1([N+](=O)[O-])CC[C@@H](SC[C@H]2Cc3[nH]nc(C(C)C)c3C2)C1: 1.7
CO[C@@]1([N+](=O)[O-])CC[C@H](SC[C@H]2Cc3[nH]nc(C(C)C)c3C2)C1: 1.8

### C14H24N4O2 (±0.3 kcal/mol)

C[C@@H]1OCCC[C@H](CC(=O)c2nn[nH]n2)[C@H]1C(C)(C)C: 0.0
C[C@@H]1OCCC[C@@H](CC(=O)c2nn[nH]n2)[C@H]1C(C)(C)C: 1.8
C[C@@H]1OCCC[C@@H](CC(=O)c2nn[nH]n2)[C@@H]1C(C)(C)C: 2.4
C[C@@H]1OCCC[C@H](CC(=O)c2nn[nH]n2)[C@@H]1C(C)(C)C: 4.5

### C11H23N (±0.2 kcal/mol)

CC(C)[C@@H]1CCC[C@H](N(C)C)C1: 0.0
CC(C)[C@@H]1CCC[C@@H](N(C)C)C1: 0.1

### C8H14O (±0.19 kcal/mol)

C1CC[C@@H]2CC[C@@H]2OC1: 0.0
C1CC[C@@H]2CC[C@H]2OC1: 2.6

### C8H13N (±0.4 kcal/mol)

C=C(C)CCCCC#N: 0.0
C=CCCCCCC#N: 3.7
N#CCCCC1CCC1: 7.3
N#CCCCCC1CC1: 9.7
C=CC/C(=N\C)C(=C)C: 23.3
C=CCC(CC=C)=NC: 28.1
C=CC/C(=N\C)C1CC1: 33.0
CC#CC/C(CC)=N\C: 34.7
C=CC/C=N/CC1CC1: 34.8
C=CC/N=C/CC1CC1: 35.4
C#CC/C=N/CC(C)C: 37.6
C#CC/N=C/CC(C)C: 39.5

### C8H14O2 (±0.2 kcal/mol)

CC(C)[C@@H]1C[C@H](C)C(=O)O1: 0.0
CC(C)[C@@H]1C[C@@H](C)C(=O)O1: 1.0